Isomers, calculated (isolated molecules, 298.15 K)

C15H25N7OS (±0.3 kcal/mol)

isomer                                                                ΔH relative to the lowest isomer listed (kcal/mol)
CN[C@@H]1C[C@@]2(Cc3nnns3)N[C@H](NC(=O)[C@H]3NCC[C@H]3C)C[C@@H]12     0.0
CN[C@@H]1C[C@@]2(Cc3nnns3)N[C@@H](NC(=O)[C@@H]3NCC[C@@H]3C)C[C@@H]12  3.6
CN[C@@H]1C[C@@]2(Cc3nnns3)N[C@@H](NC(=O)[C@H]3NCC[C@@H]3C)C[C@H]12    30.2

C4H2BrNO2 (±0.4 kcal/mol)

isomer          ΔH relative to the lowest isomer listed (kcal/mol)
O=Cc1coc(Br)n1  0.0
O=Cc1nc(Br)co1  0.8
O=Cc1cc(Br)on1  23.7

C9H18BNO3S (±0.2 kcal/mol)

isomer                                     ΔH relative to the lowest isomer listed (kcal/mol)
CC(=O)N[C@@H]1CS[C@@H](C(C)C)[C@@H]1B(O)O  0.0
CC(=O)N[C@@H]1CS[C@H](C(C)C)[C@H]1B(O)O    0.8
CC(=O)N[C@@H]1CS[C@H](C(C)C)[C@@H]1B(O)O   3.8
CC(=O)N[C@@H]1CS[C@@H](C(C)C)[C@H]1B(O)O   4.6

C16H21N3O4S (±1 kcal/mol)

isomer                                                        ΔH relative to the lowest isomer listed (kcal/mol)
COC(=O)[C@@H]1C[C@@]1([C@@H](C(=O)O)c1snc(C#N)c1CN)C(C)(C)C   0.0
COc1ccnc2c(S(C)(=O)=O)c([C@@H](C)[C@@H]3C[C@H](O)N3)c(N)cc12  17.3